## Isomers, calculated (isolated molecules, 298.15 K, from a machine-learned potential, ±0.3 kcal/mol)

### C14H17N

isomer,relative enthalpy (kcal/mol)
C=C(C)/C(=C/c1ccc(N)cc1)C1CC1,0.0
C=C(C)/C(=C\c1ccc(N)cc1)C1CC1,2.5

### C13H24O4

isomer,relative enthalpy (kcal/mol)
C[C@H](CO)CCOC(=O)[C@@H](O)CC1CCCC1,0.0
C[C@H](CO)CCOC(=O)[C@H](O)CC1CCCC1,0.7

### C17H19BrN2O3

isomer,relative enthalpy (kcal/mol)
CCOc1cccc(/N=N/c2ccc(OCBr)cc2C)c1CO,0.0
CCOc1cccc(/N=N\c2ccc(OCBr)cc2C)c1CO,9.4

### C13H17N

isomer,relative enthalpy (kcal/mol)
c1ccc2c(c1)CC[C@H]1CCCN[C@H]21,0.0
c1ccc2c(c1)CC[C@H]1CCCN[C@@H]21,0.5

### C12H17OP

isomer,relative enthalpy (kcal/mol)
Cc1ccc(/C=C/[C@H](O)P(C)C)cc1,0.0
Cc1ccc(/C=C\[C@H](O)P(C)C)cc1,1.8

### C6H6O2

isomer,relative enthalpy (kcal/mol)
Oc1ccc(O)cc1,0.0
O=C/C=C/C=C/C=O,31.6
O=CC1C=COC=C1,34.9
C#C[C@H]1C[C@@H]1C(=O)O,42.4
CC#CC(=O)C(C)=O,44.6
C#CC/C(O)=C/C=O,45.8
CC#C[C@H]1COC1=O,46.6
C#CCOC(=O)C=C,51.7
C#C[C@H](C=O)CC=O,53.6
C#C/C=C\[C@H](O)C=O,60.2
C#CCO/C=C/C=O,68.5
C#CCC(=O)[C@H]1CO1,73.5